**Calculated geometry (isolated molecules, Å, at the energy minimum)**

21
C7H9F3O2
C -0.277 0.728 0.701
H 1.089 0.434 -3.379
F 2.208 -2.017 2.221
C -0.289 -0.522 -2.164
H -0.329 1.624 1.306
H -3.494 0.222 -0.384
H -1.417 1.389 -0.970
O -1.141 -0.638 -1.112
H -0.307 -1.428 -2.753
C 0.484 0.513 -2.490
H -2.683 -0.590 0.967
C -2.709 0.315 0.363
H -2.936 1.160 1.011
F 3.358 -0.845 0.844
F 3.443 -0.410 2.953
C -1.366 0.517 -0.311
O 1.642 0.109 1.891
H 0.550 1.417 -1.906
C 2.647 -0.782 1.971
C 0.701 -0.141 0.902
H 0.829 -1.053 0.340
SMILES: C=CO[C@@H](C)/C=C/OC(F)(F)F

21
C7H9F3O2
F 3.490 -0.240 0.895
H -2.089 -1.859 0.651
H -0.162 -1.088 -1.865
C -1.004 2.091 -1.126
H -0.953 0.350 0.750
H 1.938 -1.510 -0.712
H -2.672 -1.487 -0.979
H -1.470 2.781 -1.816
O -1.720 0.940 -1.071
O 1.304 -0.613 1.074
F 2.549 -0.434 2.824
C -0.052 -0.762 -0.840
C 0.107 2.410 -0.460
C 1.105 -1.009 -0.243
H 0.608 1.748 0.228
F 2.821 -2.163 1.567
C -1.233 -0.089 -0.210
H -3.241 -0.534 0.399
C -2.384 -1.056 -0.021
C 2.528 -0.862 1.579
H 0.529 3.388 -0.623
SMILES: C=CO[C@@H](C)/C=C\OC(F)(F)F

15
C4H6O5
H -0.244 -1.653 -1.114
H 0.683 -2.410 0.199
H -2.011 2.319 -0.113
O -0.973 0.658 -0.921
H 3.038 -1.057 -2.022
O 2.123 0.239 -0.354
C -0.839 0.408 0.249
C -1.352 1.287 1.356
O 2.240 -1.526 -1.745
C 1.677 -0.791 -0.771
C 0.420 -1.468 -0.273
H -1.931 0.680 2.053
H -0.480 1.672 1.892
O -0.209 -0.679 0.721
O -2.142 2.322 0.842
SMILES: O=C(O)COC(=O)CO

19
C6H7F3O3
H -1.564 1.534 -0.514
C -0.805 0.880 -0.111
O 0.889 0.701 -1.841
F -1.669 -2.668 1.518
H -0.065 -1.144 -1.767
H 1.652 -1.150 -1.308
C -1.201 -0.084 0.708
C 0.912 -0.707 -1.980
O 0.416 3.392 0.232
H -2.228 -0.253 0.994
O -0.273 -0.956 1.259
H 1.785 2.876 -1.161
F -1.369 -1.323 3.160
C -0.770 -1.878 2.108
C 0.615 1.116 -0.517
F 0.232 -2.620 2.531
H 1.184 -0.914 -3.010
H 1.292 0.604 0.180
C 0.967 2.592 -0.480
SMILES: CO[C@@H](C=O)/C=C\OC(F)(F)F

33
C15H15N3
C -0.919 3.073 1.850
H 0.776 1.665 -2.227
C 0.644 -1.638 -1.202
H -0.263 3.876 2.194
H -1.845 -4.400 -2.359
C -0.144 2.696 -0.622
C -0.003 1.365 3.299
C 0.220 -2.633 -0.327
H -1.863 3.537 1.564
N -1.166 2.195 2.996
C -0.291 2.344 0.698
H 0.592 -2.630 0.689
C 0.555 -0.646 -3.433
H 1.330 -0.082 2.391
H -1.109 -2.646 -3.951
N 0.900 0.213 -4.132
C 0.146 -1.666 -2.513
H -0.186 0.837 4.235
H 0.839 2.041 3.465
C -1.155 -3.633 -2.041
H -0.378 -0.444 2.193
H 2.138 -0.908 0.122
C -0.746 -2.655 -2.933
C 0.355 0.370 2.188
C 1.579 -0.545 -0.741
H -1.952 1.591 2.783
H 2.307 -0.325 -1.525
C -0.670 -3.620 -0.737
C 0.857 0.704 -0.348
C 0.341 1.082 0.872
H -0.984 -4.382 -0.037
N 0.555 1.695 -1.246
H -0.464 3.568 -1.165
SMILES: N#Cc1ccccc1Cc1[nH]cc2c1CCNC2